# Geometry (computed, gas phase, Å, at the energy minimum)

## CC(=O)Oc1cccc2cc(C(N)=O)[nH]c12, C11H10N2O3

Rotational constants (GHz): 0.855, 0.349, 0.255

26
CC(=O)Oc1cccc2cc(C(N)=O)[nH]c12 C11H10N2O3
H -3.394 -2.018 3.391
C 0.364 1.122 -1.318
H -1.696 -2.426 3.052
O -1.645 -1.152 0.767
O -3.096 0.102 1.973
C 3.512 -0.299 0.053
H 4.502 1.085 -1.112
H 5.500 0.031 -0.170
C -2.659 -2.179 2.611
C -2.530 -0.935 1.788
C -0.030 0.150 -0.373
C -2.332 0.582 -0.816
H -3.378 0.391 -0.629
N 1.092 -0.407 0.164
N 4.594 0.291 -0.509
C -1.375 -0.120 -0.122
C 1.793 1.122 -1.320
C -1.948 1.558 -1.759
H -2.723 2.095 -2.286
H -0.348 2.585 -2.747
H 1.155 -1.135 0.854
C -0.622 1.836 -2.018
C 2.194 0.178 -0.405
H 2.431 1.740 -1.929
O 3.595 -1.189 0.884
H -2.955 -3.010 1.975

## CC(=O)Oc1cccc2cc(C)[nH]c12, C11H11NO2

Rotational constants (GHz): 0.962, 0.625, 0.393

25
CC(=O)Oc1cccc2cc(C)[nH]c12 C11H11NO2
H 0.566 -3.153 1.239
C -1.122 0.309 -2.343
N -0.405 1.078 -0.365
H 2.266 -0.397 3.975
H -0.214 -4.096 -0.916
C 0.220 -2.501 0.450
H -1.804 3.340 -1.263
H -1.072 -2.607 -2.699
C -0.896 1.435 -1.607
H -1.534 0.282 -3.338
O 1.810 1.021 1.323
H -0.165 3.423 -1.906
C 1.371 0.311 2.190
C 0.209 -1.139 0.680
O 0.548 -0.736 1.975
H 2.194 1.373 3.831
C -0.248 -0.287 -0.323
C -0.232 -3.026 -0.768
C 1.659 0.448 3.654
H 0.142 1.690 0.217
C -0.714 -0.815 -1.550
C -0.709 -2.196 -1.767
H 0.732 0.424 4.222
H -1.500 2.952 -2.958
C -1.103 2.868 -1.951

## CC(=O)Oc1cccc2cc(C=O)[nH]c12, C11H9NO3

Rotational constants (GHz): 0.881, 0.446, 0.307

24
CC(=O)Oc1cccc2cc(C=O)[nH]c12 C11H9NO3
C -1.422 1.330 -0.985
H 1.274 -0.905 1.368
O -1.086 0.575 1.318
C -2.358 0.183 1.643
H -2.355 1.807 -0.730
C 0.258 0.797 -2.668
H 2.880 -0.790 -2.514
H -1.821 -0.499 3.584
O 3.518 -2.218 1.322
C 3.485 -1.877 0.156
C -0.927 1.401 -2.304
C 0.477 0.026 -0.373
H -1.500 1.946 -3.039
H 4.285 -2.148 -0.549
H -3.540 -0.081 3.381
O -3.189 -0.120 0.838
C 0.982 0.095 -1.690
C -0.724 0.641 -0.020
C -2.523 0.198 3.131
N 1.348 -0.695 0.389
C 2.400 -1.091 -0.403
C 2.213 -0.627 -1.685
H 0.623 0.864 -3.683
H -2.297 1.190 3.514

## CC(=O)Oc1cccc2cc(CO)[nH]c12, C11H11NO3

Rotational constants (GHz): 0.747, 0.529, 0.327

26
CC(=O)Oc1cccc2cc(CO)[nH]c12 C11H11NO3
H 2.775 2.192 0.541
N -0.858 -0.584 -0.153
C 2.051 1.734 -0.117
H 0.556 0.510 4.268
C 1.086 1.483 -2.325
O 0.852 -1.490 1.845
H -2.332 -2.809 -1.065
O -3.685 -1.469 -0.437
H -0.923 -1.148 0.677
H 2.221 -0.036 4.130
C 1.129 0.864 0.429
H -3.941 -0.560 -0.611
C 0.179 0.274 -0.407
H 0.935 -1.231 4.396
H 1.064 1.732 -3.377
H -1.272 -0.137 -3.374
C 1.036 -0.453 2.425
O 1.146 0.750 1.820
H 2.770 2.724 -1.879
C 1.188 -0.298 3.908
C -2.658 -1.812 -1.359
C 0.151 0.591 -1.787
H -3.039 -1.871 -2.381
C 2.034 2.037 -1.487
C -0.947 -0.140 -2.347
C -1.517 -0.857 -1.332